Reaction enthalpies from bond strengths (computed, isolated molecules, 298.15 K, bond dissociation enthalpies in kJ/mol, from a machine-learned potential, ±1.8 kJ/mol):

CN=NCCl + chloromethane (CCl) -> methane (C) + ClCN=NCCl
Broken: H-C in CN=NCCl 364.8, C-Cl in chloromethane (CCl) 349.7
Formed: H-C in methane (C) 438.0, C-Cl in ClCN=NCCl 282.8
ΔH = 714.5 - 720.8 = -6.3 kJ/mol